Bond lengths and angles (computed, isolated molecules, atoms numbered as in the SMILES, hydrogens last)

**CC(=O)[C@@H]1C[C@@H]2CSC[C@H](N)[C@@H]2O1**

bond: length (Å)
C1-C2: 1.503
C2=O3: 1.211
C2-C4: 1.524
C4-C5: 1.538
C5-C6: 1.531
C6-C7: 1.524
C7-S8: 1.802
S8-C9: 1.805
C9-C10: 1.526
C10-N11: 1.457
C10-C12: 1.517
C12-O13: 1.432
O13-C4: 1.428
C12-C6: 1.526

angle: value (degrees)
C1-C2-O3: 122.7
C1-C2-C4: 117.4
O3-C2-C4: 119.9
C2-C4-C5: 113.9
C2-C4-O13: 109.9
C5-C4-O13: 107.0
C4-C5-C6: 102.7
C5-C6-C7: 110.4
C5-C6-C12: 99.8
C7-C6-C12: 113.2
C6-C7-S8: 113.4
C7-S8-C9: 95.9
S8-C9-C10: 111.9
C9-C10-N11: 114.1

**CCC(=O)SCc1ccc([N+](=O)[O-])cc1**

bond: length (Å)
C1-C2: 1.519
C2-C3: 1.510
C3=O4: 1.206
C3-S5: 1.780
S5-C6: 1.814
C6-C7: 1.500
C7:C8: 1.396
C8:C9: 1.386
C9:C10: 1.387
C10-N11: 1.468
N11=O12: 1.223
N11-O13: 1.222
C10:C14: 1.385
C14:C15: 1.389
C15:C7: 1.395

angle: value (degrees)
C1-C2-C3: 112.3
C2-C3-O4: 124.2
C2-C3-S5: 112.9
O4-C3-S5: 122.9
C3-S5-C6: 99.4
S5-C6-C7: 112.6
C6-C7-C8: 120.2
C6-C7-C15: 120.5
C8-C7-C15: 119.4
C7-C8-C9: 120.9
C8-C9-C10: 118.3
C9-C10-N11: 118.8
C9-C10-C14: 122.3
N11-C10-C14: 118.9

**COc1cc(S(N)(=O)=O)ncn1**

bond: length (Å)
C1-O2: 1.432
O2-C3: 1.329
C3:C4: 1.405
C4:C5: 1.370
C5-S6: 1.784
S6-N7: 1.624
S6=O8: 1.421
S6=O9: 1.424
C5:N10: 1.342
N10:C11: 1.322
C11:N12: 1.340
N12:C3: 1.322

angle: value (degrees)
C1-O2-C3: 116.6
O2-C3-C4: 117.3
O2-C3-N12: 120.2
C4-C3-N12: 122.6
C3-C4-C5: 114.9
C4-C5-S6: 120.2
C4-C5-N10: 124.5
S6-C5-N10: 115.4
C5-S6-N7: 105.2
C5-S6-O8: 106.5
C5-S6-O9: 106.9
N7-S6-O8: 107.2
N7-S6-O9: 107.5
O8-S6-O9: 122.3

**CN(C)[C@@H]1[C@@H](B(O)O)CN[C@@H]2OCC[C@]21S(N)(=O)=O**

bond: length (Å)
C1-N2: 1.459
N2-C3: 1.459
N2-C4: 1.477
C4-C5: 1.548
C5-B6: 1.579
B6-O7: 1.368
B6-O8: 1.363
C5-C9: 1.561
C9-N10: 1.457
N10-C11: 1.422
C11-O12: 1.394
O12-C13: 1.428
C13-C14: 1.547
C14-C15: 1.535
C15-S16: 1.809
S16-N17: 1.641
S16=O18: 1.429
S16=O19: 1.436
C15-C4: 1.558
C15-C11: 1.554

angle: value (degrees)
C1-N2-C3: 108.1
C1-N2-C4: 115.7
C3-N2-C4: 110.6
N2-C4-C5: 111.8
N2-C4-C15: 112.2
C5-C4-C15: 111.3
C4-C5-B6: 113.8
C4-C5-C9: 114.1
B6-C5-C9: 102.9
C5-B6-O7: 123.3
C5-B6-O8: 119.0
O7-B6-O8: 117.5
C5-C9-N10: 116.6
C9-N10-C11: 106.3